Geometry of CC(=O)/C=C/[C@@H](C=O)c1ccccc1, C12H12O2 (computed, isolated molecules, Å, at the energy minimum):

26
CC(=O)/C=C/[C@@H](C=O)c1ccccc1
C -0.631 -0.214 -4.010
O 0.755 -1.979 -3.221
H 0.289 2.206 0.148
C 0.209 -0.412 -1.579
C 1.469 0.611 1.790
C -0.344 1.308 0.176
C -0.042 -1.553 2.655
H -0.960 1.295 -1.925
O -2.701 1.767 -0.089
H -1.671 -0.104 -3.705
C -1.712 1.818 0.598
C 1.222 -1.330 3.193
C 0.159 -0.951 -2.958
H -0.633 -2.393 2.988
H 2.060 1.452 1.450
C -0.546 -0.696 1.684
H -1.744 2.254 1.612
C 0.207 0.394 1.243
C 1.977 -0.248 2.759
H -0.224 0.786 -4.160
H 0.775 -1.014 -0.879
C -0.389 0.722 -1.205
H -1.524 -0.879 1.257
H -0.577 -0.771 -4.940
H 2.960 -0.071 3.171
H 1.615 -1.998 3.946

Rotational constants (GHz): 0.924, 0.443, 0.344